Conformers, calculated (isolated molecules, atoms numbered as in the SMILES, hydrogens last, ±0.4 kJ/mol):

Cc1ccc(OC[C@@]2(C)CC[C@](OC(F)(F)F)([N+](=O)[O-])CC2)nn1:

conformer: shape, relative energy (kJ/mol)
1: C4-C5-O6-C7 180°; C5-O6-C7-C8 -180°; O6-C7-C8-C9 180°; C11-C12-O13-C14 -50°; C12-O13-C14-F15 -37°; C7 on C8 equatorial; C9 on C8 axial; O13 on C12 axial; N18 on C12 equatorial, 0.0
2: C4-C5-O6-C7 -179°; C5-O6-C7-C8 178°; O6-C7-C8-C9 61°; C11-C12-O13-C14 -49°; C12-O13-C14-F15 85°; C7 on C8 equatorial; C9 on C8 axial; O13 on C12 axial; N18 on C12 equatorial, 0.8
3: C4-C5-O6-C7 -179°; C5-O6-C7-C8 -180°; O6-C7-C8-C9 61°; C11-C12-O13-C14 174°; C12-O13-C14-F15 37°; C7 on C8 equatorial; C9 on C8 axial; O13 on C12 axial; N18 on C12 equatorial, 0.8
4: C4-C5-O6-C7 -179°; C5-O6-C7-C8 -103°; O6-C7-C8-C9 -179°; C11-C12-O13-C14 174°; C12-O13-C14-F15 -85°; C7 on C8 equatorial; C9 on C8 axial; O13 on C12 axial; N18 on C12 equatorial, 2.6

Cc1ccc(OC[C@@]2(C)CC[C@@](OC(F)(F)F)([N+](=O)[O-])CC2)nn1:

1: C4-C5-O6-C7 -179°; C5-O6-C7-C8 -180°; O6-C7-C8-C9 64°; C11-C12-O13-C14 -175°; C12-O13-C14-F15 85°; C7 on C8 axial; C9 on C8 equatorial; O13 on C12 axial; N18 on C12 equatorial, 0.0
2: C4-C5-O6-C7 -180°; C5-O6-C7-C8 -178°; O6-C7-C8-C9 61°; C11-C12-O13-C14 48°; C12-O13-C14-F15 163°; C7 on C8 equatorial; C9 on C8 axial; O13 on C12 equatorial; N18 on C12 axial, 3.5
3: C4-C5-O6-C7 179°; C5-O6-C7-C8 179°; O6-C7-C8-C9 -63°; C11-C12-O13-C14 48°; C12-O13-C14-F15 43°; C7 on C8 equatorial; C9 on C8 axial; O13 on C12 equatorial; N18 on C12 axial, 3.8
4: C4-C5-O6-C7 -180°; C5-O6-C7-C8 -179°; O6-C7-C8-C9 60°; C11-C12-O13-C14 -97°; C12-O13-C14-F15 51°; C7 on C8 equatorial; C9 on C8 axial; O13 on C12 equatorial; N18 on C12 axial, 10.8

Cc1ccc(OC[C@H]2CCNC2)nc1:

1: C4-C5-O6-C7 -179°; C5-O6-C7-C8 180°; O6-C7-C8-C9 -61°, 0.0
2: C4-C5-O6-C7 180°; C5-O6-C7-C8 -177°; O6-C7-C8-C9 60°, 2.4
3: C4-C5-O6-C7 179°; C5-O6-C7-C8 -180°; O6-C7-C8-C9 180°, 2.4
4: C4-C5-O6-C7 180°; C5-O6-C7-C8 179°; O6-C7-C8-C9 68°, 2.8
5: C4-C5-O6-C7 177°; C5-O6-C7-C8 -81°; O6-C7-C8-C9 -173°, 3.7

Cc1ccc(OCCc2cccc(Br)c2)c(O)c1:

1: C4-C5-O6-C7 -12°; C5-O6-C7-C8 -176°; O6-C7-C8-C9 60°; C7-C8-C9-C10 -98°; C5-C16-O17-H32 -4°, 0.0
2: C4-C5-O6-C7 -15°; C5-O6-C7-C8 -172°; O6-C7-C8-C9 60°; C7-C8-C9-C10 81°; C5-C16-O17-H32 -4°, 0.3
3: C4-C5-O6-C7 1°; C5-O6-C7-C8 179°; O6-C7-C8-C9 -179°; C7-C8-C9-C10 90°; C5-C16-O17-H32 0°, 0.7
4: C4-C5-O6-C7 -68°; C5-O6-C7-C8 -161°; O6-C7-C8-C9 61°; C7-C8-C9-C10 -94°; C5-C16-O17-H32 0°, 1.2
5: C4-C5-O6-C7 -11°; C5-O6-C7-C8 -74°; O6-C7-C8-C9 179°; C7-C8-C9-C10 -89°; C5-C16-O17-H32 0°, 3.3

Cc1ccc(OCc2ccccc2S(C)(=O)=O)c(N)c1CCO:

1: C4-C5-O6-C7 3°; C5-O6-C7-C8 179°; O6-C7-C8-C9 14°; C12-C13-S14-C15 -99°; C5-C18-N19-H38 -141°; hydrogen bond N19-H···O23 2.24 Å, 0.0
2: C4-C5-O6-C7 -82°; C5-O6-C7-C8 -110°; O6-C7-C8-C9 -57°; C12-C13-S14-C15 -114°; C5-C18-N19-H38 -137°; hydrogen bond N19-H···O23 2.14 Å; hydrogen bond O23-H···O16 2.01 Å, 1.3
3: C4-C5-O6-C7 -16°; C5-O6-C7-C8 -67°; O6-C7-C8-C9 -29°; C12-C13-S14-C15 -112°; C5-C18-N19-H38 147°, 1.4
4: C4-C5-O6-C7 -14°; C5-O6-C7-C8 -69°; O6-C7-C8-C9 -28°; C12-C13-S14-C15 -113°; C5-C18-N19-H38 24°, 6.8
5: C4-C5-O6-C7 -75°; C5-O6-C7-C8 176°; O6-C7-C8-C9 -78°; C12-C13-S14-C15 -104°; C5-C18-N19-H38 -20°; hydrogen bond N19-H···O16 2.16 Å, 11.0

Cc1ccc(OCc2cnnnc2NN)cc1:

1: C4-C5-O6-C7 -170°; C5-O6-C7-C8 68°; O6-C7-C8-C9 -136°; N12-C13-N14-N15 10°; C13-N14-N15-H27 36°, 0.0
2: C4-C5-O6-C7 0°; C5-O6-C7-C8 -179°; O6-C7-C8-C9 -126°; N12-C13-N14-N15 10°; C13-N14-N15-H27 -82°, 0.4
3: C4-C5-O6-C7 -177°; C5-O6-C7-C8 176°; O6-C7-C8-C9 126°; N12-C13-N14-N15 -9°; C13-N14-N15-H27 82°, 0.6
4: C4-C5-O6-C7 0°; C5-O6-C7-C8 179°; O6-C7-C8-C9 126°; N12-C13-N14-N15 -9°; C13-N14-N15-H27 -30°, 0.7
5: C4-C5-O6-C7 -97°; C5-O6-C7-C8 -177°; O6-C7-C8-C9 -128°; N12-C13-N14-N15 9°; C13-N14-N15-H27 32°, 8.1